## Calculated enthalpies of isomers (isolated molecules, 298.15 K, machine-learned potential, ±0.2 kcal/mol)

### C4H7BO5

isomer: ΔH relative to the lowest isomer listed (kcal/mol)
- O=C1OC[C@@H](B(O)O)[C@H]1O: 0.8
- O=C1OC[C@@H](B(O)O)[C@@H]1O: 0.0

### C14H19N5O

- N#Cc1ncc(NC(=O)[C@@]23CCCC[C@H]2NCCC3)[nH]1: 2.7
- N#Cc1ncc(NC(=O)[C@@]23CCCC[C@@H]2NCCC3)[nH]1: 0.0

### C7H10N2O

- CC(=O)CN(C)/C=C/C#N: 1.6
- CC(=O)CN(C)/C=C\C#N: 0.0